Computed electron affinities of radicals (isolated molecules, 298.15 K, ±0.5 kcal/mol):

radical: anion, electron affinity (kcal/mol)
[S]C1CCC=C1C1CC1: [S-]C1CCC=C1C1CC1, 50.6
[S]C1CCC=C1c1ccccc1: [S-]C1CCC=C1c1ccccc1, 53.4
[C]#CCc1cnn[nH]1: [C-]#CCc1cnn[nH]1, 85.8
C#CCC1=CN=N[N]1: C#CCc1cnn[n-]1, 80.0
[C]#CCn1ccnn1: [C-]#CCn1ccnn1, 86.3
C=CCC1=CN=N[N]1: C=CCc1cnn[n-]1, 77.5
[CH2]C(=O)Cc1cnn[nH]1: [CH2-]C(=O)Cc1cnn[nH]1, 63.7
CC(=O)[CH]c1cnn[nH]1: CC(=O)[CH-]c1cnn[nH]1, 59.3
CC(=O)CC1=CN=N[N]1: CC(=O)Cc1cnn[n-]1, 84.0
[CH2]C(=O)Nn1ccnn1: [CH2-]C(=O)Nn1ccnn1, 55.4
CC(=O)[N]n1ccnn1: CC(=O)[N-]n1ccnn1, 76.8